Calculated isomers of C12H12N2 (isolated molecules, 298.15 K, from a machine-learned potential, ±0.6 kcal/mol)

isomer	ΔH relative to the lowest isomer listed (kcal/mol)
C#Cc1ccc2c(N(C)C)c[nH]c2c1	55.5
C#Cc1c[nH]c2cc(N(C)C)ccc12	53.6
c1ccc(-c2cc(C3CC3)[nH]n2)cc1	35.2
CC(C)c1c[nH]c2cc(C#N)ccc12	4.9
CC(C)c1ccc2c(C#N)c[nH]c2c1	4.0
Cc1ccc(-c2nccc(C)n2)cc1	0.0